## Computed reaction enthalpies from bond strengths (isolated molecules, 298.15 K, bond dissociation enthalpies in kJ/mol, ±2 kJ/mol)

C#Cc1cccnc1C(C)(C)C + hydrogen chloride (Cl) -> CC(C)(C)Cl + 3-ethynylpyridine (C#Cc1cccnc1)
Broken: C-C in C#Cc1cccnc1C(C)(C)C 395.1, Cl-H in hydrogen chloride (Cl) 431.1
Formed: C-Cl in CC(C)(C)Cl 357.3, C-H in 3-ethynylpyridine (C#Cc1cccnc1) 452.8
ΔH = 826.2 - 810.1 = 16.1 kJ/mol

CS(=O)(=O)C1CCN(C#N)CC1 + hydrogen sulfide (S) -> CS(=O)(=O)C1CCN(S)CC1 + hydrogen cyanide (C#N)
Broken: N-C in CS(=O)(=O)C1CCN(C#N)CC1 462.0, S-H in hydrogen sulfide (S) 380.5
Formed: N-S in CS(=O)(=O)C1CCN(S)CC1 266.2, C-H in hydrogen cyanide (C#N) 528.3
ΔH = 842.5 - 794.5 = 48.0 kJ/mol

O=C1CCCCN1c1ccccc1 + chlorine (ClCl) -> hydrogen chloride (Cl) + O=C1CCCCN1c1ccccc1Cl
Broken: H-C in O=C1CCCCN1c1ccccc1 468.2, Cl-Cl in chlorine (ClCl) 242.0
Formed: H-Cl in hydrogen chloride (Cl) 431.1, C-Cl in O=C1CCCCN1c1ccccc1Cl 402.2
ΔH = 710.2 - 833.3 = -123.1 kJ/mol